Conformers, computed (gas phase, atoms numbered as in the SMILES, hydrogens last, from a machine-learned potential, ±0.1 kcal/mol)

O=[N+]([O-])C/C=C\CBr

{"conformer": "1", "shape": "O1-N2-C4-C5 88°; N2-C4-C5-C6 -94°; C5-C6-C7-Br8 -101°", "energy_above_the_lowest_kcal_per_mol": 0.00}
{"conformer": "2", "shape": "O1-N2-C4-C5 58°; N2-C4-C5-C6 124°; C5-C6-C7-Br8 -113°", "energy_above_the_lowest_kcal_per_mol": 1.10}

O=[N+]([O-])C/C=C/CC1CC1

{"conformer": "1", "shape": "O1-N2-C4-C5 70°; N2-C4-C5-C6 116°; C5-C6-C7-C8 -2°; C6-C7-C8-C9 81°", "energy_above_the_lowest_kcal_per_mol": 0.00}
{"conformer": "2", "shape": "O1-N2-C4-C5 -74°; N2-C4-C5-C6 -116°; C5-C6-C7-C8 -123°; C6-C7-C8-C9 -84°", "energy_above_the_lowest_kcal_per_mol": 0.05}
{"conformer": "3", "shape": "O1-N2-C4-C5 67°; N2-C4-C5-C6 117°; C5-C6-C7-C8 -120°; C6-C7-C8-C9 -81°", "energy_above_the_lowest_kcal_per_mol": 0.08}
{"conformer": "4", "shape": "O1-N2-C4-C5 66°; N2-C4-C5-C6 116°; C5-C6-C7-C8 118°; C6-C7-C8-C9 -81°", "energy_above_the_lowest_kcal_per_mol": 0.29}
{"conformer": "5", "shape": "O1-N2-C4-C5 113°; N2-C4-C5-C6 -117°; C5-C6-C7-C8 118°; C6-C7-C8-C9 -84°", "energy_above_the_lowest_kcal_per_mol": 0.35}

O=[N+]([O-])C/C=C\CC1CC1

{"conformer": "1", "shape": "O1-N2-C4-C5 -103°; N2-C4-C5-C6 105°; C5-C6-C7-C8 -119°; C6-C7-C8-C9 154°", "energy_above_the_lowest_kcal_per_mol": 0.00}
{"conformer": "2", "shape": "O1-N2-C4-C5 87°; N2-C4-C5-C6 -95°; C5-C6-C7-C8 110°; C6-C7-C8-C9 152°", "energy_above_the_lowest_kcal_per_mol": 0.14}
{"conformer": "3", "shape": "O1-N2-C4-C5 -83°; N2-C4-C5-C6 -99°; C5-C6-C7-C8 -121°; C6-C7-C8-C9 -152°", "energy_above_the_lowest_kcal_per_mol": 0.45}

O=[N+]([O-])C/C=C\CCO

{"conformer": "1", "shape": "O1-N2-C4-C5 131°; N2-C4-C5-C6 121°; C5-C6-C7-C8 -88°; C6-C7-C8-O9 71°; C7-C8-O9-H18 -71°; hydrogen bond O9-H···O3 2.06 Å", "energy_above_the_lowest_kcal_per_mol": 0.00}
{"conformer": "2", "shape": "O1-N2-C4-C5 77°; N2-C4-C5-C6 109°; C5-C6-C7-C8 96°; C6-C7-C8-O9 -62°; C7-C8-O9-H18 66°", "energy_above_the_lowest_kcal_per_mol": 1.79}
{"conformer": "3", "shape": "O1-N2-C4-C5 112°; N2-C4-C5-C6 -123°; C5-C6-C7-C8 -89°; C6-C7-C8-O9 68°; C7-C8-O9-H18 -176°", "energy_above_the_lowest_kcal_per_mol": 2.00}
{"conformer": "4", "shape": "O1-N2-C4-C5 94°; N2-C4-C5-C6 90°; C5-C6-C7-C8 -113°; C6-C7-C8-O9 -63°; C7-C8-O9-H18 175°", "energy_above_the_lowest_kcal_per_mol": 2.15}

O=[N+]([O-])C/C=C\CCc1ccccc1

{"conformer": "1", "shape": "O1-N2-C4-C5 116°; N2-C4-C5-C6 -129°; C5-C6-C7-C8 -93°; C6-C7-C8-C9 67°; C7-C8-C9-C10 81°", "energy_above_the_lowest_kcal_per_mol": 0.00}
{"conformer": "2", "shape": "O1-N2-C4-C5 -11°; N2-C4-C5-C6 -129°; C5-C6-C7-C8 98°; C6-C7-C8-C9 -72°; C7-C8-C9-C10 94°", "energy_above_the_lowest_kcal_per_mol": 0.09}
{"conformer": "3", "shape": "O1-N2-C4-C5 77°; N2-C4-C5-C6 117°; C5-C6-C7-C8 94°; C6-C7-C8-C9 -69°; C7-C8-C9-C10 95°", "energy_above_the_lowest_kcal_per_mol": 0.09}
{"conformer": "4", "shape": "O1-N2-C4-C5 -90°; N2-C4-C5-C6 88°; C5-C6-C7-C8 -109°; C6-C7-C8-C9 177°; C7-C8-C9-C10 90°", "energy_above_the_lowest_kcal_per_mol": 0.95}
{"conformer": "5", "shape": "O1-N2-C4-C5 86°; N2-C4-C5-C6 -93°; C5-C6-C7-C8 108°; C6-C7-C8-C9 59°; C7-C8-C9-C10 76°", "energy_above_the_lowest_kcal_per_mol": 1.30}

O=[N+]([O-])C/C=C/CCl

{"conformer": "1", "shape": "O1-N2-C4-C5 115°; N2-C4-C5-C6 -116°; C5-C6-C7-Cl8 119°", "energy_above_the_lowest_kcal_per_mol": 0.00}
{"conformer": "2", "shape": "O1-N2-C4-C5 63°; N2-C4-C5-C6 121°; C5-C6-C7-Cl8 120°", "energy_above_the_lowest_kcal_per_mol": 0.30}
{"conformer": "3", "shape": "O1-N2-C4-C5 89°; N2-C4-C5-C6 0°; C5-C6-C7-Cl8 0°", "energy_above_the_lowest_kcal_per_mol": 1.04}